**Calculated geometry (gas phase, Å, at the energy minimum)**

**CC(C)[C@]1(CCO)CCOC[C@@H]1C(F)F, C11H20F2O2**

Rotational constants (GHz): 0.760, 0.470, 0.367

35
C11H20F2O2
C 1.0601 -0.6846 -2.2631
C -0.1138 -0.8614 -1.2955
C -1.4268 -0.5850 -2.0240
C 0.0071 -0.0845 0.0475
C -0.3454 1.4125 -0.1092
C 0.4331 2.2516 -1.1142
O 0.1189 3.6298 -0.9714
C 1.4305 -0.2612 0.6110
C 1.5821 0.2013 2.0495
O 0.6454 -0.4304 2.8998
C -0.6733 -0.1043 2.5079
C -0.9945 -0.6496 1.1139
C -1.0396 -2.1717 1.1813
F -1.6155 -2.5888 2.3416
F -1.8313 -2.6712 0.1879
H 2.0083 -0.9871 -1.8233
H 0.8907 -1.3196 -3.1330
H 1.1662 0.3344 -2.6264
H -0.1043 -1.9217 -1.0401
H -1.4481 0.4249 -2.4346
H -1.5405 -1.2787 -2.8565
H -2.2921 -0.7092 -1.3758
H -0.2173 1.9050 0.8563
H -1.4063 1.5064 -0.3488
H 0.1525 2.0095 -2.1350
H 1.5108 2.0935 -1.0185
H 0.3704 3.9061 -0.0882
H 2.1530 0.2737 -0.0061
H 1.7056 -1.3186 0.5624
H 2.5677 -0.0589 2.4300
H 1.4697 1.2901 2.1264
H -0.8138 0.9800 2.5331
H -1.3338 -0.5447 3.2471
H -2.0092 -0.3337 0.8568
H -0.0664 -2.6540 1.1110

**CC(C)[C@]1(CCO)SCC[C@]2(N)CCN[C@@]2(S)S1, C12H24N2OS3**

Rotational constants (GHz): 0.556, 0.240, 0.220

42
C12H24N2OS3
C 3.0540 1.1275 1.3300
C 1.5510 1.3799 1.1890
C 1.0579 2.2322 2.3556
C 0.6733 0.1077 1.0004
C 0.3475 -0.6607 2.2968
C 1.5172 -1.1389 3.1463
O 1.0782 -2.0874 4.1090
S 1.5588 -0.9954 -0.1637
C 0.3104 -2.1320 -0.8217
C -0.3223 -1.6922 -2.1410
C -1.4736 -0.7116 -2.0068
N -2.5570 -1.3750 -1.2847
C -2.0431 -0.2477 -3.3512
C -2.7247 1.0978 -3.0377
N -2.3136 1.4148 -1.6536
C -1.1069 0.6718 -1.3683
S 0.2788 1.5465 -2.2111
S -1.0142 0.6305 0.4521
H 3.2999 0.5344 2.2084
H 3.4735 0.6294 0.4582
H 3.5574 2.0891 1.4319
H 1.4083 1.9594 0.2760
H 1.2559 1.7539 3.3154
H -0.0088 2.4371 2.2825
H 1.5846 3.1860 2.3515
H -0.2301 -1.5458 2.0260
H -0.3115 -0.0390 2.9124
H 2.2462 -1.6582 2.5285
H 2.0199 -0.3062 3.6413
H 0.4744 -1.6484 4.7107
H 0.8698 -3.0540 -0.9779
H -0.4308 -2.3467 -0.0529
H -0.7320 -2.5776 -2.6309
H 0.4503 -1.2809 -2.7915
H -3.3687 -0.7677 -1.2841
H -2.3079 -1.4605 -0.3057
H -1.2392 -0.1081 -4.0694
H -2.7370 -0.9912 -3.7364
H -3.8112 1.0316 -3.0809
H -2.4033 1.8659 -3.7425
H -2.2035 2.4038 -1.4770
H 1.2722 0.7259 -1.8327

**CC(C)[C@]1(CCO)SCC[C@@]2(N)CCN[C@@]2(S)S1, C12H24N2OS3**

Rotational constants (GHz): 0.557, 0.262, 0.231

42
C12H24N2OS3
C 2.6224 -2.0815 -0.9158
C 2.2829 -0.8252 -0.1079
C 3.3146 -0.6151 0.9978
C 0.8299 -0.7486 0.4517
C 0.5845 -1.5176 1.7651
C 0.8894 -3.0099 1.8148
O 0.0281 -3.8062 1.0228
S -0.2759 -1.3107 -0.8875
C -1.9532 -1.1029 -0.2409
C -2.3654 0.2976 0.2020
C -1.8917 1.4511 -0.6790
N -2.2509 1.1458 -2.0554
C -2.6309 2.7396 -0.2662
C -1.6182 3.8477 -0.4604
N -0.4247 3.2142 0.0855
C -0.3483 1.8591 -0.4333
S 0.6597 1.9642 -1.9707
S 0.4886 1.0033 0.9462
H 2.4931 -3.0009 -0.3482
H 2.0254 -2.1622 -1.8224
H 3.6686 -2.0255 -1.2174
H 2.3661 0.0229 -0.7900
H 3.0917 0.2716 1.5897
H 3.3719 -1.4749 1.6653
H 4.2984 -0.4800 0.5502
H 1.1824 -1.0321 2.5420
H -0.4572 -1.3700 2.0539
H 0.7379 -3.3427 2.8412
H 1.9357 -3.2029 1.5692
H 0.0024 -3.4209 0.1396
H -2.1162 -1.8257 0.5574
H -2.5593 -1.4183 -1.0912
H -3.4577 0.3247 0.1858
H -2.0471 0.4806 1.2255
H -2.0597 1.9453 -2.6469
H -1.6629 0.4018 -2.4124
H -2.8939 2.6870 0.7900
H -3.5384 2.8525 -0.8548
H -1.8531 4.7487 0.1019
H -1.5149 4.1135 -1.5200
H 0.4355 3.7281 -0.0479
H 0.6108 0.6745 -2.3292

**CC(C)C1(CN(C)C)CSCSC1, C10H21NS2**

Rotational constants (GHz): 0.728, 0.527, 0.413

34
C10H21NS2
C 1.4697 -1.4119 1.8965
C 0.1923 -0.8299 1.2867
C -0.7147 -0.3688 2.4292
C 0.4214 0.2663 0.2038
C -0.8936 0.5343 -0.5511
N -1.4370 -0.6586 -1.2033
C -2.6559 -1.1276 -0.5687
C -1.6751 -0.4399 -2.6214
C 1.4800 -0.2601 -0.7770
S 1.8708 0.7953 -2.1935
C 2.4635 2.2224 -1.2716
S 1.2217 2.9732 -0.2078
C 0.9017 1.5594 0.8772
H 2.1011 -0.6370 2.3344
H 2.0640 -1.9690 1.1759
H 1.2028 -2.1005 2.6985
H -0.3091 -1.6424 0.7544
H -1.0267 -1.2313 3.0181
H -1.6142 0.1385 2.0839
H -0.1864 0.3070 3.1033
H -1.6266 0.9651 0.1402
H -0.6976 1.2999 -1.3006
H -2.9828 -2.0506 -1.0466
H -3.4735 -0.3937 -0.6442
H -2.4829 -1.3346 0.4852
H -2.4524 0.3179 -2.8039
H -0.7576 -0.1108 -3.1042
H -1.9964 -1.3738 -3.0818
H 2.4177 -0.4491 -0.2561
H 1.1288 -1.2004 -1.2038
H 3.3362 1.9401 -0.6806
H 2.7607 2.9773 -1.9961
H 1.8071 1.3668 1.4564
H 0.1430 1.9265 1.5686

**CC(C)[C@]1(CN)CC[C@H]2CCC[C@@H]2[C@H]1S(N)(=O)=O, C13H26N2O2S**

Rotational constants (GHz): 0.503, 0.379, 0.282

44
C13H26N2O2S
C 2.1876 1.5377 -1.6155
C 1.6687 1.7682 -0.1959
C 2.8577 2.0665 0.7213
C 0.7494 0.6254 0.3427
C 0.1578 1.0240 1.7107
N -0.5585 2.3046 1.7270
C 1.6302 -0.6231 0.6036
C 0.8794 -1.8838 1.0219
C -0.1433 -2.2219 -0.0365
C -1.0942 -3.3817 0.2310
C -2.2786 -3.1318 -0.7305
C -2.1178 -1.6802 -1.2408
C -1.1045 -1.0587 -0.2754
C -0.3451 0.2021 -0.6996
S -1.4948 1.4701 -1.2761
N -2.6353 1.4842 -0.0989
O -0.8169 2.7298 -1.3640
O -2.1391 0.9692 -2.4526
H 1.3892 1.5538 -2.3534
H 2.7360 0.5992 -1.7080
H 2.8774 2.3403 -1.8767
H 1.0651 2.6703 -0.2525
H 3.3388 2.9861 0.3889
H 3.6088 1.2777 0.6846
H 2.5679 2.2086 1.7624
H 0.9808 1.0065 2.4315
H -0.5481 0.2607 2.0353
H 0.0170 3.0452 1.3485
H -0.7638 2.5575 2.6850
H 2.1871 -0.8520 -0.3081
H 2.3681 -0.3666 1.3632
H 0.3784 -1.7440 1.9839
H 1.5928 -2.6997 1.1565
H 0.3829 -2.4098 -0.9824
H -1.4279 -3.3328 1.2704
H -0.6256 -4.3542 0.0859
H -2.2673 -3.8350 -1.5615
H -3.2299 -3.2638 -0.2176
H -1.7096 -1.6674 -2.2520
H -3.0582 -1.1383 -1.2733
H -1.6230 -0.8539 0.6661
H 0.1708 -0.0258 -1.6377
H -2.2935 2.0492 0.6796
H -3.5167 1.7877 -0.4907

**CC(C)C1(CNc2cccc3cncc(F)c23)CC1, C16H19FN2**

Rotational constants (GHz): 0.709, 0.224, 0.193

38
C16H19FN2
C -0.8161 2.8183 -0.1285
C -0.8345 2.4571 -1.6116
C -2.2530 2.1391 -2.0715
C 0.1377 1.3468 -1.9846
C -0.1197 -0.0530 -1.4845
N 0.1138 -0.1503 -0.0598
C 0.0645 -1.3584 0.5904
C -0.4593 -2.4873 -0.0221
C -0.5713 -3.7140 0.6581
C -0.1568 -3.8459 1.9556
C 0.3978 -2.7267 2.6170
C 0.8473 -2.8252 3.9587
N 1.3752 -1.8424 4.6480
C 1.4986 -0.6491 4.0188
C 1.0958 -0.4564 2.7289
F 1.2794 0.7754 2.2007
C 0.5172 -1.4808 1.9487
C 0.7438 1.4367 -3.3569
C 1.5840 1.7316 -2.1408
H -1.4083 3.7169 0.0455
H 0.1990 3.0126 0.2210
H -1.2343 2.0159 0.4771
H -0.4940 3.3381 -2.1657
H -2.2771 1.8815 -3.1306
H -2.6678 1.3031 -1.5069
H -2.9076 2.9958 -1.9132
H -1.1493 -0.3465 -1.7053
H 0.5310 -0.7491 -2.0305
H 0.7335 0.5407 0.3207
H -0.7989 -2.4279 -1.0445
H -0.9919 -4.5608 0.1341
H -0.2406 -4.7851 2.4835
H 0.7532 -3.7802 4.4631
H 1.9344 0.1701 4.5727
H 0.4458 2.2706 -3.9755
H 0.9404 0.5199 -3.8931
H 1.8505 2.7615 -1.9519
H 2.3375 1.0076 -1.8649